## Calculated conformers (isolated molecules, atoms numbered as in the SMILES, hydrogens last, ±0.4 kJ/mol)

### COCc1cc(C#N)ccc1C=O

conformer	shape	ΔE (kJ/mol)
1	C1-O2-C3-C4 -180°; O2-C3-C4-C5 0°; C10-C11-C12-O13 180°	0.00
2	C1-O2-C3-C4 85°; O2-C3-C4-C5 9°; C10-C11-C12-O13 175°	4.92
3	C1-O2-C3-C4 69°; O2-C3-C4-C5 -119°; C10-C11-C12-O13 3°	6.41
4	C1-O2-C3-C4 -179°; O2-C3-C4-C5 -115°; C10-C11-C12-O13 2°	7.25
5	C1-O2-C3-C4 180°; O2-C3-C4-C5 0°; C10-C11-C12-O13 -1°	8.87

### COCc1cc(C(C)(C)[Si](C)(C)C)ncn1

conformer	shape	ΔE (kJ/mol)
1	C1-O2-C3-C4 -180°; O2-C3-C4-C5 3°; C5-C6-C7-C8 17°; C6-C7-Si10-C11 -74°	0.00
2	C1-O2-C3-C4 -77°; O2-C3-C4-C5 -20°; C5-C6-C7-C8 -19°; C6-C7-Si10-C11 -166°	0.86
3	C1-O2-C3-C4 -179°; O2-C3-C4-C5 -3°; C5-C6-C7-C8 -156°; C6-C7-Si10-C11 53°	1.49
4	C1-O2-C3-C4 -79°; O2-C3-C4-C5 -16°; C5-C6-C7-C8 17°; C6-C7-Si10-C11 46°	1.93
5	C1-O2-C3-C4 66°; O2-C3-C4-C5 -110°; C5-C6-C7-C8 -28°; C6-C7-Si10-C11 -64°	13.23

### COCc1cc(C)ccc1F

conformer	shape	ΔE (kJ/mol)
1	C1-O2-C3-C4 179°; O2-C3-C4-C5 -7°	0.00
2	C1-O2-C3-C4 -72°; O2-C3-C4-C5 -39°	1.00

### COCc1cc(O)c2c(F)cncc2n1

conformer	shape	ΔE (kJ/mol)
1	C1-O2-C3-C4 -179°; O2-C3-C4-C5 -1°; C5-C6-O7-H22 -180°	0.00
2	C1-O2-C3-C4 -74°; O2-C3-C4-C5 -31°; C5-C6-O7-H22 -180°	0.81
3	C1-O2-C3-C4 74°; O2-C3-C4-C5 -174°; C5-C6-O7-H22 -180°	11.67

### COCc1cc2nonc2c(NN)c1S(N)(=O)=O

conformer	shape	ΔE (kJ/mol)
1	C1-O2-C3-C4 -168°; O2-C3-C4-C5 -117°; C10-C11-N12-N13 -15°; C11-N12-N13-H26 67°; C11-C14-S15-N16 99°; hydrogen bond N12-H···O18 1.81 Å; hydrogen bond N16-H···O2 1.99 Å	0.00
2	C1-O2-C3-C4 169°; O2-C3-C4-C5 118°; C10-C11-N12-N13 9°; C11-N12-N13-H26 -65°; C11-C14-S15-N16 -91°; hydrogen bond N12-H···O18 1.84 Å; hydrogen bond N16-H···O2 2.09 Å	5.33
3	C1-O2-C3-C4 -178°; O2-C3-C4-C5 9°; C10-C11-N12-N13 11°; C11-N12-N13-H26 -64°; C11-C14-S15-N16 -110°; hydrogen bond N12-H···O18 1.81 Å	17.20
4	C1-O2-C3-C4 -81°; O2-C3-C4-C5 -19°; C10-C11-N12-N13 -2°; C11-N12-N13-H26 61°; C11-C14-S15-N16 -126°; hydrogen bond N12-H···O17 1.81 Å	19.36